Relaxed molecules, computed positions (Å). Atoms in the order of the SMILES, hydrogens last

# O=[N+]([O-])c1ccc(CC(F)F)cc1

O1: at (-3.59, 0.07, 2.26)
N2: at (-3.13, -0.78, 1.52)
O3: at (-3.61, -1.88, 1.34)
C4: at (-1.89, -0.44, 0.80)
C5: at (-1.35, 0.82, 0.95)
C6: at (-0.19, 1.13, 0.25)
C7: at (0.41, 0.19, -0.59)
C8: at (1.68, 0.53, -1.33)
C9: at (2.90, 0.43, -0.44)
F10: at (2.84, 1.36, 0.54)
F11: at (4.01, 0.69, -1.18)
C12: at (-0.16, -1.07, -0.71)
C13: at (-1.32, -1.40, -0.02)
H14: at (-1.83, 1.54, 1.59)
H15: at (0.24, 2.12, 0.35)
H16: at (1.82, -0.15, -2.17)
H17: at (1.65, 1.55, -1.71)
H18: at (3.02, -0.55, 0.02)
H19: at (0.30, -1.80, -1.36)
H20: at (-1.78, -2.37, -0.11)

# c1ccc(C[C@@H]2N[C@H]2Cc2ccccc2)cc1

C1: at (-0.27, -2.49, 2.52)
C2: at (-0.77, -1.55, 3.41)
C3: at (-1.35, -0.37, 2.94)
C4: at (-1.43, -0.12, 1.57)
C5: at (-2.02, 1.17, 1.06)
C6: at (-0.99, 2.01, 0.36)
N7: at (-1.40, 3.14, -0.50)
C8: at (-0.83, 1.93, -1.11)
C9: at (0.52, 2.06, -1.76)
C10: at (1.22, 0.72, -1.75)
C11: at (2.14, 0.40, -0.75)
C12: at (2.71, -0.86, -0.68)
C13: at (2.37, -1.83, -1.62)
C14: at (1.45, -1.53, -2.62)
C15: at (0.89, -0.26, -2.68)
C16: at (-0.92, -1.07, 0.68)
C17: at (-0.34, -2.24, 1.15)
H18: at (0.18, -3.40, 2.88)
H19: at (-0.72, -1.73, 4.48)
H20: at (-1.74, 0.35, 3.64)
H21: at (-2.45, 1.73, 1.90)
H22: at (-2.84, 0.96, 0.36)
H23: at (-0.10, 2.23, 0.94)
H24: at (-2.41, 3.13, -0.60)
H25: at (-1.52, 1.27, -1.62)
H26: at (0.41, 2.42, -2.78)
H27: at (1.10, 2.80, -1.21)
H28: at (2.41, 1.15, -0.01)
H29: at (3.42, -1.09, 0.10)
H30: at (2.81, -2.82, -1.57)
H31: at (1.18, -2.27, -3.35)
H32: at (0.18, -0.02, -3.47)
H33: at (-0.95, -0.88, -0.38)
H34: at (0.06, -2.96, 0.45)

# FC(F)(F)O/C=C/P

F1: at (-1.81, -1.96, -2.03)
C2: at (-0.93, -1.03, -1.73)
F3: at (-1.24, 0.09, -2.38)
F4: at (0.27, -1.42, -2.17)
O5: at (-0.94, -0.86, -0.39)
C6: at (-0.06, 0.09, 0.10)
C7: at (0.03, 0.29, 1.41)
P8: at (1.00, 1.63, 2.15)
H9: at (0.50, 0.63, -0.65)
H10: at (-0.60, -0.30, 2.06)
H11: at (2.06, 0.84, 2.65)
H12: at (1.70, 2.00, 0.98)

# COC[C@@H](C#N)c1ccc(C#N)cc1

C1: at (2.03, 1.47, 2.39)
O2: at (0.98, 1.49, 1.43)
C3: at (1.48, 1.48, 0.13)
C4: at (0.28, 1.41, -0.82)
C5: at (0.75, 1.62, -2.19)
N6: at (1.17, 1.76, -3.26)
C7: at (-0.49, 0.12, -0.68)
C8: at (-1.42, -0.01, 0.35)
C9: at (-2.11, -1.20, 0.54)
C10: at (-1.85, -2.28, -0.30)
C11: at (-2.55, -3.52, -0.10)
N12: at (-3.12, -4.52, 0.07)
C13: at (-0.91, -2.17, -1.32)
C14: at (-0.24, -0.97, -1.51)
H15: at (2.67, 2.35, 2.28)
H16: at (2.64, 0.57, 2.28)
H17: at (1.57, 1.49, 3.37)
H18: at (2.13, 0.61, -0.04)
H19: at (2.06, 2.38, -0.08)
H20: at (-0.38, 2.25, -0.57)
H21: at (-1.61, 0.83, 1.00)
H22: at (-2.83, -1.29, 1.33)
H23: at (-0.73, -3.01, -1.98)
H24: at (0.48, -0.88, -2.32)